Reaction thermochemistry, computed (isolated molecules, 298.15 K, ±1.7 to 4 kJ/mol)

reaction	heat of reaction (kJ/mol)	ΔG (kJ/mol)
FC(Cc1ccccc1)c1ccc(Cl)cc1 + ClCl (chlorine) ⇌ FC(Cc1ccccc1)c1ccc(Cl)c(Cl)c1 + Cl (hydrogen chloride)	-114.2	-110.4
FC(Cc1ccccc1)c1ccc(Cl)cc1 + ClCl (chlorine) ⇌ FC(c1ccc(Cl)cc1)C(Cl)c1ccccc1 + Cl (hydrogen chloride)	-115.8	-111.5
FC(Cc1ccccc1)c1ccc(Cl)cc1 + C (methane) ⇌ CC(F)c1ccc(Cl)cc1 + Cc1ccccc1 (toluene)	15.4	0.4
FC(Cc1ccccc1)c1ccc(Cl)cc1 + C (methane) ⇌ CCc1ccccc1 (ethylbenzene) + FCc1ccc(Cl)cc1	37.4	22.7
FC(Cl)CS + C (methane) ⇌ CC(F)Cl + CS (methanethiol)	10.5	1.8
FC(Cl)CS + ClCl (chlorine) ⇌ FC(Cl)(Cl)CS + Cl (hydrogen chloride)	-108.1	-104.8
FC(Cl)CS ⇌ FC=CS + Cl (hydrogen chloride)	66.0	21.6
FC(Cl)CS + O (water) ⇌ OC(F)CS + Cl (hydrogen chloride)	-20.5	-16.3
FC(Cl)Cc1ccccc1 + ClCl (chlorine) ⇌ FC(Cl)C(Cl)c1ccccc1 + Cl (hydrogen chloride)	-110.3	-106.8
FC(Cl)Cc1ccccc1 + ClCl (chlorine) ⇌ FC(Cl)Cc1ccc(Cl)cc1 + Cl (hydrogen chloride)	-122.1	-119.8
FC(Cl)Cc1ccccc1 + ClCl (chlorine) ⇌ FC(Cl)(Cl)Cc1ccccc1 + Cl (hydrogen chloride)	-113.8	-108.9
FC(Cl)Cc1ccccc1 + ClCl (chlorine) ⇌ FC(Cl)Cc1cccc(Cl)c1 + Cl (hydrogen chloride)	-122.3	-119.6
FC(F)CC(F)C1CO1 + C (methane) ⇌ CCC(F)C1CO1 + FCF	34.2	27.2
FC(F)CC(F)C1CO1 + C (methane) ⇌ CCC(F)F + FCC1CO1 (fluoromethyloxirane)	26.8	17.6
FC(F)CC(F)C1CO1 + ClCl (chlorine) ⇌ FC(F)CC(F)C1(Cl)CO1 + Cl (hydrogen chloride)	-128.7	-124.2
FC(F)CC(F)C1CO1 + ClCl (chlorine) ⇌ FC(F)CC(F)(Cl)C1CO1 + Cl (hydrogen chloride)	-123.1	-117.4